## Calculated reaction enthalpies from bond strengths (gas phase, 298.15 K, bond dissociation enthalpies in kJ/mol, ±2 kJ/mol)

NCc1ccncc1Br + hydrogen chloride, Cl → NC(Cl)c1ccncc1Br + hydrogen, [H][H]: ΔH 53.1 kJ/mol
  broken: C-H in NCc1ccncc1Br 331.0, Cl-H in hydrogen chloride, Cl 431.1
  formed: C-Cl in NC(Cl)c1ccncc1Br 273.6, H-H in hydrogen, [H][H] 435.4

CC(C)CC(=O)C(=O)CCc1ccccc1 + water, O → methanol, CO + CCCC(=O)C(=O)CCc1ccccc1: ΔH 72.0 kJ/mol
  broken: C-C in CC(C)CC(=O)C(=O)CCc1ccccc1 372.0, O-H in water, O 496.4
  formed: C-O in methanol, CO 384.1, C-H in CCCC(=O)C(=O)CCc1ccccc1 412.3

CNc1cccc(Cc2ccccc2)c1 + ammonia, N → methylamine, CN + Nc1cccc(Cc2ccccc2)c1: ΔH 18.1 kJ/mol
  broken: C-N in CNc1cccc(Cc2ccccc2)c1 301.2, N-H in ammonia, N 448.6
  formed: C-N in methylamine, CN 352.4, N-H in Nc1cccc(Cc2ccccc2)c1 379.3

O=CCC(Br)CCC(F)(F)F + ammonia, N → formamide, NC=O + CC(Br)CCC(F)(F)F: ΔH -47.1 kJ/mol
  broken: C-C in O=CCC(Br)CCC(F)(F)F 338.7, N-H in ammonia, N 448.6
  formed: C-N in formamide, NC=O 416.0, C-H in CC(Br)CCC(F)(F)F 418.4

Oc1ccc2cc(Cl)oc2c1 + methane, C → methanol, CO + Clc1cc2ccccc2o1: ΔH 44.6 kJ/mol
  broken: O-C in Oc1ccc2cc(Cl)oc2c1 464.5, C-H in methane, C 438.0
  formed: O-C in methanol, CO 384.1, C-H in Clc1cc2ccccc2o1 473.8